Calculated positions (Å) and forces (kJ/mol/Å, ±0.9), a distorted molecule. Atoms in the order of the SMILES, hydrogens last

## C[S@](=O)[C@H]1C(=O)NC(=O)[C@H]1[N+](=O)[O-]

Energy above the relaxed shape: 518.1 kJ/mol

| atom | x (Å) | y (Å) | z (Å) | Fx (kJ/mol/Å) | Fy (kJ/mol/Å) | Fz (kJ/mol/Å) |
| --- | --- | --- | --- | --- | --- | --- |
| C1 | -1.915 | 1.876 | 0.386 | -62.7 | 290.7 | 131.3 |
| S2 | -0.568 | 1.497 | -0.591 | -186.2 | -498.6 | -264.3 |
| O3 | -1.226 | 0.595 | -1.727 | 184.4 | 251.2 | 171.7 |
| C4 | -0.067 | 0.119 | 0.563 | 316.2 | 282.5 | 267.6 |
| C5 | -0.894 | -1.051 | 0.617 | -303.1 | -144.4 | -276.8 |
| O6 | -2.062 | -1.148 | 0.980 | 157.8 | 4.8 | 52.5 |
| N7 | -0.297 | -1.955 | -0.247 | 118.2 | -446.1 | -94.4 |
| C8 | 1.147 | -1.831 | -0.548 | -964.7 | 789.0 | 593.1 |
| O9 | 1.921 | -2.451 | -1.021 | 621.0 | -612.7 | -447.3 |
| C10 | 1.286 | -0.446 | 0.105 | 228.6 | -383.4 | 600.2 |
| N11 | 2.192 | 0.275 | -0.599 | 533.3 | 523.8 | 1593.9 |
| O12 | 3.008 | 1.140 | 0.208 | -207.7 | -320.4 | -155.2 |
| O13 | 2.115 | 0.490 | -1.633 | -121.8 | 198.3 | -1714.3 |
| H14 | -1.498 | 2.569 | 1.168 | -56.0 | -91.6 | -5.9 |
| H15 | -2.438 | 2.577 | -0.238 | -61.7 | 24.8 | -37.2 |
| H16 | -2.608 | 1.108 | 0.717 | 57.0 | -31.7 | -0.9 |
| H17 | -0.033 | 0.547 | 1.653 | 33.0 | -39.9 | -198.4 |
| H18 | -0.668 | -2.925 | -0.408 | -11.4 | 154.0 | 41.9 |
| H19 | 2.096 | -0.693 | 1.150 | -274.2 | 49.7 | -257.7 |